## Tautomeric equilibria (computed, isolated molecules, 298.15 K, ±1.2 to 3 kJ/mol)

tautomer A: tautomer B | ΔH (A to B) (kJ/mol) | ΔG (A to B) (kJ/mol)
C#CCNC(=O)c1cccc(C(=N)O)c1: C#CCNC(=O)c1cccc(C(N)=O)c1 | -49 | -50
C#CCN=C(O)c1cccc(C(=N)O)c1: C#CCNC(=O)c1cccc(C(N)=O)c1 | -100 | -104
C#CCN=C(O)c1cccc(C(N)=O)c1: C#CCNC(=O)c1cccc(C(N)=O)c1 | -52 | -54
C=CN1CCC([N+](=O)[O-])C=C1O: C=CN1CCC([N+](=O)[O-])CC1=O | -80 | -79
C=CN1CCC(=[N+]([O-])O)CC1=O: C=CN1CCC([N+](=O)[O-])CC1=O | -48 | -46
C=CN1CCC(=[N+]([O-])O)C=C1O: C=CN1CCC([N+](=O)[O-])CC1=O | -104 | -103
C=C(S)C(N)=O: CC(=S)C(N)=O | -11 | -12
C=C(S)C(=N)O: CC(=S)C(N)=O | -60 | -63
CC(=S)C(=N)O: CC(=S)C(N)=O | -44 | -46